# Computed acidities (gas phase, 298.15 K, from a machine-learned potential, ±0.6 kcal/mol)

## COC1SC2CCNC2c2n[nH]nc21

ion formed: atom, deprotonation enthalpy (kcal/mol)
COC1SC2CCNC2c2n[n-]nc21: N, 336.6
COC1SC2CC[N-]C2c2n[nH]nc21: N, 381.1

## COC1SCCCC2(NO)OCCCC12

COC1SCCCC2([N-]O)OCCCC12: N, 367.7
COC1SCCCC2(N[O-])OCCCC12: O, 370.5

## COC1c2ccc(C#N)cc2CC(C(=O)c2nn[nH]n2)C1Br

COC1c2ccc(C#N)cc2CC(C(=O)c2nn[n-]n2)C1Br: N, 310.9